## Electron affinities of radicals, calculated (gas phase, 298.15 K, machine-learned potential, ±3 kJ/mol)

radical	anion	electron affinity (kJ/mol)
[O]Nc1ccncn1	[O-]Nc1ccncn1	174
O[N]c1ccncn1	O[N-]c1ccncn1	226
O=C([N]c1cccs1)N(c1ncc(S)c2c(Br)n[nH]c12)C(F)F	O=C([N-]c1cccs1)N(c1ncc(S)c2c(Br)n[nH]c12)C(F)F	319
O=C(Nc1cccs1)N(c1ncc([S])c2c(Br)n[nH]c12)C(F)F	O=C(Nc1cccs1)N(c1ncc([S-])c2c(Br)n[nH]c12)C(F)F	316
O=C(Nc1cccs1)N(c1ncc(S)c2c1[N]N=C2Br)C(F)F	O=C(Nc1cccs1)N(c1ncc(S)c2c(Br)n[n-]c12)C(F)F	382